# Enthalpies of isomers (calculated, isolated molecules, 298.15 K, machine-learned potential, ±0.3 kcal/mol)

## C10H19N3

isomer: enthalpy above the lowest of these (kcal/mol)
C1C[C@@H]2NCC[C@@H]3NCNC[C@@]23C1: 0.0
C1C[C@@H]2NCC[C@H]3NCNC[C@@]23C1: 2.7
C1C[C@@H]2NCC[C@@H]3NCNC[C@]23C1: 4.1
C1C[C@@H]2NCC[C@H]3NCNC[C@]23C1: 21.1

## C13H17F3N4O2S

NCC[C@@]1(C=O)CC[C@H](C(F)(F)F)[C@@H](NC(=O)c2ncsn2)C1: 0.0
NCC[C@@]1(C=O)CC[C@@H](C(F)(F)F)[C@@H](NC(=O)c2ncsn2)C1: 0.9
NCC[C@@]1(C=O)CC[C@H](C(F)(F)F)[C@H](NC(=O)c2ncsn2)C1: 1.0
NCC[C@@]1(C=O)CC[C@@H](C(F)(F)F)[C@H](NC(=O)c2ncsn2)C1: 1.4